## Reaction thermochemistry, calculated (gas phase, 298.15 K, ±2 to 4 kJ/mol)

reaction	type	ΔH (kJ/mol)
CN(C)CNS(=O)(=O)c1cccc(C=O)c1 + ClCl = CN(C)C(Cl)NS(=O)(=O)c1cccc(C=O)c1 + Cl	chlorination of a saturated carbon	-146.1
CN(C)CNS(=O)(=O)c1cccc(C=O)c1 + O[N+](=O)[O-] = CN(C)CNS(=O)(=O)c1ccc([N+](=O)[O-])c(C=O)c1 + O	nitration of the aromatic ring with nitric acid	-96.2
CC(OO)B(O)O + [H][H] = CC(O)B(O)O + O	reduction of the hydroperoxide with hydrogen	-329.4
CC(OO)B(O)O + C = CC + OOCB(O)O	exchange of groups with methane	21.8
CCCS(=O)(=O)NCO = CCCS(=O)(=O)NC=O + [H][H]	loss of hydrogen from the alcohol	45.9
CCCS(=O)(=O)NCO + ClCl = CCC(Cl)S(=O)(=O)NCO + Cl	chlorination of a saturated carbon	-105.6
CC(C)(C)NC(=O)NCl + O = CC(C)(C)NC(=O)O + NCl	hydrolysis of the C(=O)-N bond	-3.7
CC(C)(C)NC(=O)NCl + ClCl = CC(C)(CCl)NC(=O)NCl + Cl	chlorination of a saturated carbon	-120.5